Computed enthalpies of isomers (isolated molecules, 298.15 K):

**C11H16NO2P (±0.7 kcal/mol)**

isomer: relative enthalpy (kcal/mol)
COc1ccc(/C(CP(C)C)=N/O)cc1: 46.7
CP(C)CC(=O)NCOc1ccccc1: 0.0

**C5H5F3O3 (±0.2 kcal/mol)**

O=C(/C=C/O)COC(F)(F)F: 7.7
O=C(/C=C\O)COC(F)(F)F: 0.0

**C11H14FN4OP (±0.3 kcal/mol)**

CC(=O)[C@@H](C#N)[P@](C)c1c(F)ncnc1N(C)C: 1.5
CC(=O)[C@@H](C#N)[P@@](C)c1c(F)ncnc1N(C)C: 0.0

**C11H18O (±0.2 kcal/mol)**

C=C[C@@H]1CCC(=O)[C@@H](C(C)C)C1: 1.2
C=C[C@@H]1CCC(=O)[C@H](C(C)C)C1: 0.0

**C12H12F2 (±0.2 kcal/mol)**

Fc1ccc([C@@H]2CCC=C[C@@H]2F)cc1: 0.5
Fc1ccc([C@@H]2CCC=C[C@H]2F)cc1: 0.0

**C5H10FNO (±0.18 kcal/mol)**

O[C@@H]1CCN[C@H](F)C1: 0.2
O[C@@H]1CCN[C@@H](F)C1: 0.0

**C6H9NOS (±0.19 kcal/mol)**

C#CC/C(=N/C)[S@@](C)=O: 1.5
C#CC/C(=N\C)[S@@](C)=O: 0.0

**C4H5ClN4OS (±0.5 kcal/mol)**

N[C@@H](C(=O)CCl)c1nnns1: 33.3
CN(C(N)=O)c1nnc(Cl)s1: 0.0